Tautomers (computed, gas phase, 298.15 K, ±3 kJ/mol)

| tautomer A | tautomer B | ΔH (A to B) (kJ/mol) | ΔG (A to B) (kJ/mol) |
| --- | --- | --- | --- |
| NC(O)=C1C=NC2=C1C=CC(=S)C2 | NC(=O)c1c[nH]c2cc(S)ccc12 | -183.7 | -184.4 |
| N=C(O)c1c[nH]c2c1C=CC(=S)C2 | NC(=O)c1c[nH]c2cc(S)ccc12 | -130.3 | -132.6 |
| N=C(O)C1=CN=C2CC(=S)CC=C12 | NC(=O)c1c[nH]c2cc(S)ccc12 | -208.4 | -210.6 |
| N=C(O)C1=CN=C2CC(S)=CC=C12 | NC(=O)c1c[nH]c2cc(S)ccc12 | -180.2 | -178.7 |
| CC(CCN)OC(O)=CBr | CC(CCN)OC(=O)CBr | -86.3 | -92.2 |
| NC(=C1CC1)C(O)NCOc1ccccc1 | NC(C(=O)NCOc1ccccc1)C1CC1 | -137.3 | -135.4 |
| NC(=C(O)NCOc1ccccc1)C1CC1 | NC(C(=O)NCOc1ccccc1)C1CC1 | -108.7 | -104.7 |
| NC(C(O)=NCOc1ccccc1)C1CC1 | NC(C(=O)NCOc1ccccc1)C1CC1 | -55.1 | -55.7 |
| N=C(C1CC1)C(O)NCOc1ccccc1 | NC(C(=O)NCOc1ccccc1)C1CC1 | -78.5 | -77.6 |
| C=CC(CF)OC(O)=COc1ccccc1 | C=CC(CF)OC(=O)COc1ccccc1 | -101.2 | -99.9 |
| CC(O)=NN1CCOC(S(C)(=O)=O)C1 | CC(=O)NN1CCOC(S(C)(=O)=O)C1 | -17.2 | -20.3 |
| C=C(O)NN1CCOC(S(C)(=O)=O)C1 | CC(=O)NN1CCOC(S(C)(=O)=O)C1 | -86.7 | -91.5 |
| C#CCCOC(S)=Cc1ccc(C#N)cc1 | C#CCCOC(=S)Cc1ccc(C#N)cc1 | -49.3 | -46.7 |
| O=C1C=CC([N+](=O)[O-])S1 | O=[N+]([O-])c1ccc(O)s1 | 13.9 | 15.2 |
| O=C1C=CC(=[N+]([O-])O)S1 | O=[N+]([O-])c1ccc(O)s1 | 2.9 | 3.5 |
| O=C1CC=C([N+](=O)[O-])S1 | O=[N+]([O-])c1ccc(O)s1 | 7.6 | 9.2 |
| Oc1ccccc1-c1ccco1 | O=C1C=CC=CC1c1ccco1 | 106.1 | 101.9 |
| O=C1CC=CC=C1c1ccco1 | O=C1C=CC=CC1c1ccco1 | 32.2 | 32.4 |
| C=C(O)Nc1ccc2ccc(N(C)C)cc2n1 | CC(=O)Nc1ccc2ccc(N(C)C)cc2n1 | -81.1 | -83.5 |
| C=C(O)N=c1ccc2ccc(N(C)C)cc2[nH]1 | CC(=O)Nc1ccc2ccc(N(C)C)cc2n1 | -115.8 | -118.3 |
| CC(O)=Nc1ccc2ccc(N(C)C)cc2n1 | CC(=O)Nc1ccc2ccc(N(C)C)cc2n1 | -20.9 | -23.2 |
| CC(=O)N=c1ccc2ccc(N(C)C)cc2[nH]1 | CC(=O)Nc1ccc2ccc(N(C)C)cc2n1 | -16.4 | -16.7 |
| C=C(O)c1ccc2cccc(SC)c2c1 | CSc1cccc2ccc(C(C)=O)cc12 | -52.1 | -54.0 |
| C[Si](C)(C)c1ccn[nH]1 | C[Si](C)(C)c1cc[nH]n1 | 5.9 | 5.8 |
| C=C(O)N=C1C=c2oc(C=O)cc2=CC1 | CC(=O)Nc1ccc2cc(C=O)oc2c1 | -224.1 | -227.1 |
| CC(=O)N=C1C=c2oc(C=O)cc2=CC1 | CC(=O)Nc1ccc2cc(C=O)oc2c1 | -153.1 | -152.4 |
| C=C(O)Nc1ccc2cc(C=O)oc2c1 | CC(=O)Nc1ccc2cc(C=O)oc2c1 | -101.2 | -103.5 |
| CC(=O)N=C1C=Cc2cc(=CO)oc2=C1 | CC(=O)Nc1ccc2cc(C=O)oc2c1 | -130.8 | -131.4 |